Enthalpies of isomers, computed (gas phase, 298.15 K)

**C11H8N2O3S (±0.3 kcal/mol)**

{"isomer": "O=C(Oc1cccc(/C=N\\O)c1)c1cncs1", "relative_enthalpy_kcal_per_mol": 2.1}
{"isomer": "O=C(Oc1cccc(/C=N/O)c1)c1cncs1", "relative_enthalpy_kcal_per_mol": 0.0}

**C9H17BN2O4 (±0.3 kcal/mol)**

{"isomer": "C=C[C@]1(C)CN[C@H]2OCO[C@]21CNB(O)O", "relative_enthalpy_kcal_per_mol": 2.2}
{"isomer": "C=C[C@]1(C)CN[C@@H]2OCO[C@@]21CNB(O)O", "relative_enthalpy_kcal_per_mol": 0.0}

**C11H18BClN4O5S2 (±0.3 kcal/mol)**

{"isomer": "CNc1nc2c(n1B(O)O)SC[C@H]2S(=O)(=O)N[C@@]1(OC)CC[C@@H]1Cl", "relative_enthalpy_kcal_per_mol": 7.9}
{"isomer": "CNc1nc2c(n1B(O)O)SC[C@H]2S(=O)(=O)N[C@]1(OC)CC[C@H]1Cl", "relative_enthalpy_kcal_per_mol": 5.3}
{"isomer": "CNc1nc2c(n1B(O)O)SC[C@H]2S(=O)(=O)N[C@@]1(OC)CC[C@H]1Cl", "relative_enthalpy_kcal_per_mol": 3.2}
{"isomer": "CNc1nc2c(n1B(O)O)SC[C@H]2S(=O)(=O)N[C@]1(OC)CC[C@@H]1Cl", "relative_enthalpy_kcal_per_mol": 0.0}

**C17H30O3S (±0.9 kcal/mol)**

{"isomer": "C[C@H]1CCCC[C@@H](OCOC[C@H]2CS[C@@H]3C[C@]3(CO)C2)C1", "relative_enthalpy_kcal_per_mol": 35.8}
{"isomer": "CO[C@H]1S[C@](C)(C(C)(C)C)O[C@@H]2CC[C@](C)(C(C)=O)C[C@H]21", "relative_enthalpy_kcal_per_mol": 0.0}

**C9H11N3O2S (±0.7 kcal/mol)**

{"isomer": "COc1sc2nnccc2c1N(C)CO", "relative_enthalpy_kcal_per_mol": 70.0}
{"isomer": "O=C(Oc1cccnn1)N1CCCSC1", "relative_enthalpy_kcal_per_mol": 40.1}
{"isomer": "N#CCNS(=O)(=O)c1cccc(CN)c1", "relative_enthalpy_kcal_per_mol": 39.5}
{"isomer": "N#Cc1cccc(S(=O)(=O)NCCN)c1", "relative_enthalpy_kcal_per_mol": 35.4}
{"isomer": "CS(=O)(=O)c1nc2ccc(CN)cc2[nH]1", "relative_enthalpy_kcal_per_mol": 25.8}
{"isomer": "CS(=O)(=O)c1ccc2nc(CN)[nH]c2c1", "relative_enthalpy_kcal_per_mol": 16.7}
{"isomer": "O=C(O)CCSc1ncnc2c1NCC2", "relative_enthalpy_kcal_per_mol": 9.6}
{"isomer": "Nc1ccc(NC(=S)NCC(=O)O)cc1", "relative_enthalpy_kcal_per_mol": 0.0}

**C7H9F4NO (±0.2 kcal/mol)**

{"isomer": "C=C[C@H](N/C=C\\CF)OC(F)(F)F", "relative_enthalpy_kcal_per_mol": 0.7}
{"isomer": "C=C[C@H](N/C=C/CF)OC(F)(F)F", "relative_enthalpy_kcal_per_mol": 0.0}

**C3H5BClNO2 (±0.18 kcal/mol)**

{"isomer": "OB(O)/N=C\\C=C/Cl", "relative_enthalpy_kcal_per_mol": 1.7}
{"isomer": "OB(O)/N=C\\C=C\\Cl", "relative_enthalpy_kcal_per_mol": 1.0}
{"isomer": "OB(O)/N=C/C=C\\Cl", "relative_enthalpy_kcal_per_mol": 0.7}
{"isomer": "OB(O)/N=C/C=C/Cl", "relative_enthalpy_kcal_per_mol": 0.0}

**C5H9NO2S (±0.4 kcal/mol)**

{"isomer": "C#CCNCS(C)(=O)=O", "relative_enthalpy_kcal_per_mol": 54.6}
{"isomer": "C[S@](=O)COCCC#N", "relative_enthalpy_kcal_per_mol": 34.6}
{"isomer": "N#CCCOCOCS", "relative_enthalpy_kcal_per_mol": 24.3}
{"isomer": "CSCN(C=O)CC=O", "relative_enthalpy_kcal_per_mol": 8.1}
{"isomer": "CC(=O)CC(=N)OCS", "relative_enthalpy_kcal_per_mol": 6.6}
{"isomer": "C=CCOC(=O)NCS", "relative_enthalpy_kcal_per_mol": 3.5}
{"isomer": "C=CCNC(=O)OCS", "relative_enthalpy_kcal_per_mol": 3.1}
{"isomer": "CC(=O)CN(C=O)CS", "relative_enthalpy_kcal_per_mol": 0.0}